## Calculated vibrations (gas phase, harmonic)

### NC(=O)[C@@H]1N[C@@H]2[C@H](O1)S[C@@H]2C(=O)Nc1nnno1, C7H8N6O4S

Harmonic vibrations (cm^-1): 25, 31, 55, 66, 93, 105, 116, 138, 188, 226, 260, 283, 319, 369, 389, 421, 427, 479, 510, 544, 566, 603, 626, 668, 670, 685, 698, 730, 762, 764, 771, 828, 862, 874, 900, 917, 949, 981, 999, 1002, 1040, 1068, 1102, 1122, 1131, 1151, 1176, 1201, 1224, 1249, 1298, 1309, 1328, 1344, 1357, 1373, 1413, 1451, 1505, 1540, 1634, 1639, 1785, 1792, 3050, 3116, 3146, 3154, 3506, 3596, 3601, 3729
Zero-point energy: 4.961 eV
Entropy at 298.15 K (vibrations below 60 cm^-1 counted as 60): 530.3 J/(mol K)
Rotational constants (GHz): 0.615, 0.264, 0.226

### NC(=O)[C@@H]1N[C@H]2CS[C@@H](/C=N/O)[C@H]2CO1, C8H13N3O3S

Harmonic vibrations (cm^-1): 50, 54, 72, 87, 115, 156, 209, 215, 264, 290, 296, 303, 339, 382, 394, 404, 422, 486, 514, 536, 556, 573, 632, 676, 718, 747, 756, 792, 839, 858, 894, 927, 936, 972, 980, 985, 1010, 1058, 1085, 1094, 1101, 1129, 1170, 1176, 1206, 1230, 1257, 1268, 1281, 1310, 1322, 1328, 1346, 1363, 1380, 1388, 1402, 1416, 1437, 1479, 1503, 1508, 1609, 1690, 1767, 2988, 3009, 3050, 3063, 3067, 3091, 3111, 3121, 3173, 3522, 3601, 3743, 3845
Zero-point energy: 6.145 eV
Entropy at 298.15 K (vibrations below 60 cm^-1 counted as 60): 497.0 J/(mol K)
Rotational constants (GHz): 0.793, 0.433, 0.321

### NC(=O)[C@@H]1N[C@H]2CS[C@@H](/C=N\O)[C@H]2CO1, C8H13N3O3S

Harmonic vibrations (cm^-1): 41, 57, 70, 92, 119, 154, 200, 236, 277, 287, 307, 329, 367, 393, 414, 435, 475, 507, 543, 579, 596, 613, 648, 681, 717, 749, 790, 800, 833, 856, 880, 907, 918, 932, 946, 970, 1042, 1052, 1064, 1086, 1097, 1138, 1151, 1162, 1202, 1230, 1253, 1275, 1289, 1305, 1325, 1330, 1336, 1346, 1363, 1379, 1394, 1396, 1411, 1482, 1499, 1520, 1598, 1696, 1781, 3036, 3043, 3055, 3070, 3082, 3116, 3130, 3130, 3189, 3489, 3596, 3742, 3844
Zero-point energy: 6.165 eV
Entropy at 298.15 K (vibrations below 60 cm^-1 counted as 60): 491.2 J/(mol K)
Rotational constants (GHz): 0.863, 0.437, 0.328

### NC(=O)[C@@H]1N[C@@H]2SC[C@H]2[C@H]1CC1CCCC1, C12H20N2OS

Harmonic vibrations (cm^-1): 14, 29, 38, 55, 69, 78, 148, 166, 178, 212, 269, 296, 321, 336, 361, 403, 443, 469, 522, 552, 564, 595, 627, 647, 672, 703, 738, 773, 798, 819, 835, 875, 891, 906, 921, 926, 935, 961, 977, 982, 996, 1023, 1032, 1062, 1093, 1100, 1104, 1108, 1128, 1137, 1166, 1174, 1199, 1215, 1218, 1231, 1252, 1256, 1276, 1292, 1296, 1308, 1316, 1330, 1333, 1344, 1349, 1358, 1378, 1396, 1402, 1412, 1430, 1438, 1484, 1490, 1493, 1500, 1501, 1525, 1588, 1756, 3002, 3004, 3014, 3017, 3030, 3039, 3048, 3052, 3064, 3075, 3082, 3083, 3093, 3097, 3107, 3116, 3161, 3542, 3578, 3731
Zero-point energy: 8.588 eV
Entropy at 298.15 K (vibrations below 60 cm^-1 counted as 60): 533.3 J/(mol K)
Rotational constants (GHz): 0.722, 0.290, 0.227

### NC(=O)[C@@H]1N[C@@H]2SN(C(=O)O[C@H](F)C(=O)O)C[C@@H]21, C8H10FN3O5S

Harmonic vibrations (cm^-1): 60, 74, 98, 102, 109, 135, 144, 156, 179, 212, 262, 291, 296, 302, 362, 390, 401, 460, 495, 504, 529, 549, 571, 581, 608, 649, 670, 724, 734, 743, 760, 772, 798, 829, 887, 903, 919, 951, 971, 974, 1012, 1029, 1050, 1092, 1133, 1136, 1148, 1156, 1173, 1219, 1223, 1233, 1266, 1271, 1323, 1331, 1346, 1368, 1373, 1388, 1411, 1424, 1447, 1490, 1606, 1722, 1806, 1866, 3059, 3093, 3095, 3116, 3126, 3170, 3357, 3540, 3545, 3672
Zero-point energy: 5.578 eV
Entropy at 298.15 K (vibrations below 60 cm^-1 counted as 60): 521.7 J/(mol K)
Rotational constants (GHz): 0.749, 0.317, 0.274